# Computed reaction energies (isolated molecules, 298.15 K, machine-learned potential, ±0.03 eV)

reaction	type	heat of reaction (eV)
NCC1COC(O)C1 + C (methane) → CC1COC(O)C1 + CN (methylamine)	exchange of groups with methane	0.203
NCC1COC(O)C1 → NCC1C=COC1 + O (water)	loss of water	0.662
NCC1COC(OS(=O)(=O)O)C1 + ClCl (chlorine) → NCC1CC(OS(=O)(=O)O)OC1Cl + Cl (hydrogen chloride)	chlorination of a saturated carbon	-1.353
NCC1COC(OS(=O)(=O)O)C1 + ClCl (chlorine) → NC(Cl)C1COC(OS(=O)(=O)O)C1 + Cl (hydrogen chloride)	chlorination of a saturated carbon	-1.521
NCC1COC(S)C1 + ClCl (chlorine) → NCC1CC(S)OC1Cl + Cl (hydrogen chloride)	chlorination of a saturated carbon	-1.432
NCC1COC(S)C1 + ClCl (chlorine) → NC(Cl)C1COC(S)C1 + Cl (hydrogen chloride)	chlorination of a saturated carbon	-1.563
NCC1COC(c2ccccc2)C1 + ClCl (chlorine) → NCC1COC(c2ccc(Cl)cc2)C1 + Cl (hydrogen chloride)	chlorination of the aromatic ring	-1.276
NCC1COC(c2ccccc2)C1 + ClCl (chlorine) → NCC1COC(c2ccccc2)C1Cl + Cl (hydrogen chloride)	chlorination of a saturated carbon	-1.337